Vibrations (computed, gas phase, harmonic)

**C#C[C@H]1CCC[C@@H]1/C(=N\c1cncnc1O)SC, C13H15N3OS**

Harmonic vibrations (cm^-1): 23, 36, 42, 59, 73, 82, 103, 114, 156, 162, 172, 200, 212, 258, 287, 327, 357, 412, 458, 489, 494, 511, 538, 568, 572, 603, 619, 648, 651, 655, 662, 723, 752, 790, 796, 813, 850, 911, 925, 943, 959, 972, 982, 991, 992, 1030, 1050, 1091, 1108, 1124, 1160, 1177, 1196, 1224, 1242, 1256, 1283, 1287, 1306, 1316, 1326, 1331, 1338, 1355, 1358, 1370, 1391, 1436, 1462, 1478, 1495, 1498, 1502, 1522, 1612, 1641, 1667, 2172, 3041, 3054, 3061, 3064, 3074, 3074, 3104, 3119, 3129, 3162, 3165, 3186, 3200, 3459, 3774
Zero-point energy: 690 kJ/mol
Entropy at 298.15 K (vibrations below 60 cm^-1 counted as 60): 570.1 J/(mol K)
Rotational constants (GHz): 0.482, 0.318, 0.279

**COc1ccc(C=C=O)cc1, C9H8O2**

Harmonic vibrations (cm^-1): 36, 88, 96, 154, 227, 260, 349, 351, 394, 417, 495, 510, 510, 579, 633, 649, 725, 779, 820, 840, 855, 940, 970, 1029, 1083, 1116, 1131, 1183, 1200, 1202, 1214, 1282, 1324, 1340, 1417, 1463, 1480, 1506, 1518, 1558, 1626, 1667, 2176, 3020, 3087, 3158, 3168, 3180, 3207, 3209, 3220
Zero-point energy: 385 kJ/mol
Entropy at 298.15 K (vibrations below 60 cm^-1 counted as 60): 411.1 J/(mol K)
Rotational constants (GHz): 4.168, 0.508, 0.454

**C=CC[P@](C)[C@]12[C@H](CCC[C@H]1[Si](C)(C)C)CS[C@@H]2[Si](C)(C)C, C18H37PSSi2**

Harmonic vibrations (cm^-1): 44, 53, 60, 70, 75, 85, 99, 108, 118, 125, 133, 152, 157, 164, 170, 174, 177, 184, 192, 196, 204, 208, 212, 219, 225, 230, 238, 245, 246, 256, 264, 279, 295, 303, 322, 328, 341, 358, 404, 419, 426, 466, 529, 566, 585, 608, 631, 659, 682, 684, 690, 695, 700, 704, 707, 709, 726, 734, 745, 762, 767, 776, 779, 790, 819, 839, 848, 854, 860, 861, 864, 869, 883, 897, 899, 907, 924, 929, 949, 956, 994, 1011, 1024, 1041, 1070, 1084, 1091, 1113, 1124, 1140, 1144, 1201, 1213, 1218, 1227, 1259, 1263, 1277, 1280, 1284, 1286, 1286, 1293, 1295, 1299, 1316, 1326, 1331, 1348, 1363, 1371, 1386, 1396, 1444, 1454, 1456, 1456, 1459, 1460, 1464, 1466, 1467, 1468, 1470, 1470, 1474, 1476, 1480, 1485, 1491, 1493, 1500, 1506, 1686, 2951, 2981, 3012, 3013, 3020, 3023, 3025, 3026, 3034, 3034, 3035, 3037, 3051, 3056, 3063, 3065, 3069, 3094, 3095, 3100, 3100, 3104, 3109, 3112, 3112, 3113, 3117, 3118, 3123, 3125, 3129, 3137, 3143, 3145, 3155, 3157, 3231
Zero-point energy: 1339 kJ/mol
Entropy at 298.15 K (vibrations below 60 cm^-1 counted as 60): 777.4 J/(mol K)
Rotational constants (GHz): 0.262, 0.211, 0.171